**Calculated geometry and vibrations (isolated molecules, Å, at the energy minimum)**

Cc1ccc([C@@H](F)CC(N)=O)cc1, C10H12FNO:

25
Cc1ccc([C@@H](F)CC(N)=O)cc1
H 2.891 2.067 -2.741
H -1.355 2.081 0.156
C 0.019 0.561 0.788
H 2.529 0.450 -3.327
H 2.721 -0.456 -0.989
C 1.825 0.101 -0.744
C 1.350 1.061 -1.637
C 1.173 -0.145 0.458
C 0.195 1.763 -1.296
C -0.469 1.517 -0.100
H -0.189 2.515 -1.974
H -2.520 -0.408 1.093
C -0.719 0.244 2.057
H 1.552 -0.895 1.139
C -1.228 -2.117 1.463
F -1.319 1.398 2.554
H -2.333 -2.182 -0.274
N -1.741 -2.696 0.348
O -0.356 -2.641 2.131
H -2.364 -0.911 2.785
H -1.310 -3.541 0.021
C -1.825 -0.780 1.846
H 1.419 1.782 -3.661
C 2.085 1.354 -2.914
H -0.030 -0.122 2.816

Vibrational wavenumbers, cm⁻¹: 19, 25, 38, 62, 100, 147, 185, 233, 274, 294, 349, 384, 411, 416, 449, 532, 556, 575, 600, 648, 698, 732, 750, 831, 835, 859, 902, 967, 985, 990, 1009, 1039, 1058, 1065, 1070, 1118, 1134, 1194, 1203, 1235, 1247, 1281, 1319, 1340, 1356, 1397, 1417, 1418, 1448, 1482, 1497, 1503, 1558, 1625, 1631, 1668, 1764, 3040, 3059, 3097, 3107, 3120, 3128, 3171, 3172, 3190, 3197, 3606, 3746
Zero-point energy: 535.6 kJ/mol
Entropy at 298.15 K (vibrations below 60 cm^-1 counted as 60): 477.0 J/(mol K)
Rotational constants (GHz): 1.237, 0.519, 0.429

CSCOC(=O)OCC1CCC1, C8H14O3S:

26
CSCOC(=O)OCC1CCC1
C 0.906 0.350 -0.045
H -2.866 -3.176 1.507
H 1.063 3.364 0.943
H -0.501 -2.587 2.131
C 0.119 -1.666 -0.948
C 2.221 4.007 -1.478
C -2.568 -2.154 1.277
H -2.498 -0.893 -0.506
H -0.791 -0.926 1.586
H 1.126 -1.971 -0.671
H -0.802 -3.412 -0.194
C 1.595 2.459 0.666
H 2.966 4.295 -2.216
O 0.027 -0.231 -0.854
C -1.040 -1.973 1.415
O 1.786 -0.186 0.573
H -3.211 -1.464 1.817
C -2.406 -1.946 -0.245
S 3.018 2.858 -0.340
H 1.389 3.524 -1.983
O 0.629 1.663 -0.028
H -3.018 -2.543 -0.918
H 1.954 1.932 1.545
H 1.879 4.896 -0.952
C -0.920 -2.332 -0.083
H -0.056 -1.889 -1.999

Vibrational wavenumbers, cm⁻¹: 28, 37, 59, 69, 86, 90, 151, 162, 200, 254, 277, 327, 378, 412, 504, 598, 656, 692, 722, 759, 770, 776, 801, 872, 910, 912, 938, 944, 958, 980, 982, 995, 1044, 1084, 1132, 1151, 1162, 1210, 1256, 1258, 1263, 1275, 1278, 1291, 1305, 1343, 1353, 1372, 1387, 1423, 1462, 1479, 1481, 1492, 1494, 1495, 1519, 1806, 3049, 3050, 3065, 3068, 3072, 3078, 3093, 3118, 3127, 3138, 3138, 3140, 3154, 3166
Zero-point energy: 571.7 kJ/mol
Entropy at 298.15 K (vibrations below 60 cm^-1 counted as 60): 488.6 J/(mol K)
Rotational constants (GHz): 2.245, 0.327, 0.325

CN(C)[C@@H]1SCC[C@@H]1C#N, C7H12N2S:

22
CN(C)[C@@H]1SCC[C@@H]1C#N
H 1.103 -1.178 -3.002
C 1.752 0.059 1.501
H -2.398 0.077 2.200
H -0.243 1.814 0.930
C -0.076 -0.901 0.079
H 1.385 0.973 -2.289
C -0.541 1.029 1.621
H 0.077 -0.928 2.204
H 0.009 -1.980 0.193
C -1.970 0.595 1.343
H 1.195 1.447 -0.612
C 0.320 -0.221 1.407
H -0.426 1.407 2.636
C 0.751 0.859 -1.412
N 0.726 -0.549 -1.055
H 0.452 -2.425 -1.932
H -0.247 1.251 -1.645
S -1.902 -0.545 -0.073
C 0.389 -1.372 -2.204
N 2.874 0.319 1.607
H -0.621 -1.167 -2.584
H -2.610 1.436 1.087

Vibrational wavenumbers, cm⁻¹: 77, 106, 129, 150, 192, 233, 252, 286, 300, 354, 419, 424, 479, 491, 534, 675, 712, 728, 795, 864, 910, 1000, 1016, 1035, 1062, 1075, 1115, 1121, 1156, 1184, 1204, 1214, 1251, 1299, 1313, 1322, 1344, 1374, 1418, 1442, 1474, 1489, 1494, 1503, 1507, 1516, 1526, 2294, 2968, 2984, 3054, 3065, 3076, 3083, 3093, 3099, 3122, 3131, 3135, 3142
Zero-point energy: 489.3 kJ/mol
Entropy at 298.15 K (vibrations below 60 cm^-1 counted as 60): 418.1 J/(mol K)
Rotational constants (GHz): 1.374, 1.178, 0.763

CN(C)[C@@H]1SCC[C@H]1C#N, C7H12N2S:

22
CN(C)[C@@H]1SCC[C@H]1C#N
H -0.792 -1.216 -1.294
H 2.143 -0.396 0.505
N -3.651 -0.012 -0.807
H -2.202 -0.136 2.133
H -0.771 -0.795 2.944
H -0.027 -1.895 0.924
C -1.161 -0.423 2.000
C -2.538 -0.290 -0.658
H -1.765 -2.218 0.934
N 0.977 0.541 -1.012
C 1.669 1.821 -1.018
C 1.858 -0.517 -0.547
C -0.285 0.644 -0.329
C -1.134 -0.644 -0.432
H 1.989 2.126 -0.013
H 2.759 -0.502 -1.158
H 1.388 -1.490 -0.677
H -0.817 1.474 -0.788
C -1.011 -1.435 0.876
H 2.549 1.747 -1.653
S -0.190 1.026 1.495
H 1.012 2.588 -1.423

Vibrational wavenumbers, cm⁻¹: 67, 96, 140, 151, 188, 244, 256, 290, 301, 365, 406, 434, 472, 514, 584, 644, 710, 750, 845, 880, 900, 953, 997, 1045, 1065, 1071, 1085, 1118, 1158, 1179, 1187, 1218, 1242, 1277, 1305, 1315, 1342, 1367, 1419, 1441, 1473, 1486, 1493, 1499, 1506, 1514, 1527, 2291, 2972, 2988, 3069, 3073, 3084, 3089, 3092, 3099, 3123, 3128, 3131, 3138
Zero-point energy: 489.2 kJ/mol
Entropy at 298.15 K (vibrations below 60 cm^-1 counted as 60): 418.4 J/(mol K)
Rotational constants (GHz): 1.642, 0.917, 0.802

CC(=O)O/C=C/C=C/C=C\c1ccc(F)cc1, C14H13FO2:

30
CC(=O)O/C=C/C=C/C=C\c1ccc(F)cc1
H 2.366 -2.908 1.993
C 5.079 -0.033 -0.724
H -5.304 2.985 -2.300
C 0.019 -0.751 0.692
H 6.275 -0.299 1.026
H -1.935 -1.408 1.109
C 2.872 -0.931 -0.691
H 3.744 0.088 -2.386
C 2.015 -2.099 1.363
H -1.423 1.253 -0.434
H -5.508 3.757 -0.734
H -4.022 -0.188 0.402
C 3.877 -0.254 -1.370
O -3.942 1.615 -0.637
C -2.011 0.466 0.021
C 5.316 -0.479 0.563
H -6.862 2.845 -1.440
F 6.055 0.624 -1.373
H 0.625 0.022 0.235
C -1.324 -0.636 0.652
C -5.305 1.649 -0.643
H 0.054 -2.506 1.937
O -5.993 0.799 -0.150
C 0.690 -1.847 1.356
C 3.058 -1.377 0.622
C -5.785 2.889 -1.330
C 4.302 -1.158 1.225
C -3.345 0.540 -0.019
H 4.472 -1.516 2.231
H 1.941 -1.141 -1.197

Vibrational wavenumbers, cm⁻¹: 21, 24, 39, 58, 72, 75, 114, 125, 158, 205, 207, 246, 294, 313, 358, 374, 414, 425, 444, 485, 502, 541, 548, 597, 638, 660, 679, 720, 765, 788, 833, 839, 849, 869, 890, 926, 941, 964, 978, 984, 1011, 1020, 1034, 1071, 1091, 1113, 1148, 1177, 1181, 1213, 1238, 1258, 1264, 1270, 1314, 1318, 1325, 1333, 1339, 1410, 1433, 1454, 1480, 1487, 1549, 1622, 1639, 1657, 1674, 1701, 1820, 3067, 3143, 3145, 3146, 3165, 3170, 3176, 3184, 3185, 3199, 3216, 3217, 3227
Zero-point energy: 615.2 kJ/mol
Entropy at 298.15 K (vibrations below 60 cm^-1 counted as 60): 552.1 J/(mol K)
Rotational constants (GHz): 1.089, 0.121, 0.111

CC(=O)O/C=C/C=C\C=C\c1ccc(F)cc1, C14H13FO2:

30
CC(=O)O/C=C/C=C\C=C\c1ccc(F)cc1
H -1.680 -0.321 -1.775
C -2.094 -0.987 -5.042
H -1.489 -0.646 6.032
O -0.004 0.415 4.178
H 3.046 0.858 1.634
F -3.066 -1.307 -5.912
H -0.014 -0.024 -0.483
C 2.104 0.601 1.164
O 1.232 0.841 6.022
H 0.005 0.166 1.654
C 2.083 0.466 -0.180
C -1.117 0.355 6.241
C -2.425 -0.800 -3.710
C 0.176 0.570 5.521
C -0.091 -0.331 -3.234
H -3.452 -0.909 -3.395
H -0.582 -1.005 -6.549
C 0.976 0.430 2.052
C 0.194 -0.523 -4.589
C -0.800 -0.853 -5.503
C 1.099 0.588 3.373
H 3.011 0.620 -0.718
H -1.857 1.065 5.880
C 0.932 0.130 -0.986
C -1.420 -0.473 -2.813
H 2.011 0.848 3.887
C 1.003 0.003 -2.325
H 1.214 -0.413 -4.933
H -0.961 0.482 7.306
H 1.969 0.154 -2.796

Vibrational wavenumbers, cm⁻¹: 12, 24, 30, 55, 74, 94, 101, 118, 157, 166, 191, 257, 275, 303, 354, 378, 407, 419, 457, 481, 498, 538, 559, 597, 626, 647, 689, 721, 781, 800, 824, 840, 858, 872, 879, 919, 940, 955, 973, 977, 1007, 1011, 1032, 1059, 1071, 1114, 1150, 1177, 1179, 1227, 1255, 1261, 1270, 1285, 1296, 1320, 1324, 1338, 1351, 1410, 1438, 1464, 1480, 1487, 1550, 1622, 1639, 1655, 1675, 1699, 1820, 3067, 3140, 3143, 3152, 3171, 3174, 3183, 3185, 3193, 3197, 3216, 3217, 3226
Zero-point energy: 614.8 kJ/mol
Entropy at 298.15 K (vibrations below 60 cm^-1 counted as 60): 554.5 J/(mol K)
Rotational constants (GHz): 1.153, 0.115, 0.104